# Electron affinities of radicals (computed, isolated molecules, 298.15 K, ±0.02 eV)

| radical | anion | electron affinity (eV) |
| --- | --- | --- |
| [CH2]S(=O)(=O)c1ccncc1C=C | C=Cc1cnccc1S([CH2-])(=O)=O | 2.733 |